**Tautomers, calculated (isolated molecules, 298.15 K, ±1.7 to 4 kJ/mol)**

tautomer A: tautomer B; ΔH (A to B) (kJ/mol); ΔG (A to B) (kJ/mol); B at equilibrium (%)
- C=C(O)OCCC1CCC1: CC(=O)OCCC1CCC1; -106.8; -109.8; >99
- CC(C)C(CN(C)C)=C(O)O: CC(C)C(CN(C)C)C(=O)O; -80.6; -78.7; >99
- C=C(O)NC1OC1CN: CC(=O)NC1OC1CN; -107.1; -107.2; >99
- CC(O)=NC1OC1CN: CC(=O)NC1OC1CN; -41.8; -44.4; >99
- CSC(N=C(O)c1ccccc1)C(F)(F)F: CSC(NC(=O)c1ccccc1)C(F)(F)F; -40.9; -43.1; >99
- [O-][N+](O)=C1CCC(Cl)CC1: O=[N+]([O-])C1CCC(Cl)CC1; -48.8; -49.1; >99
- CN(c1ccccc1)c1ccc(C(O)CN=O)cc1C#N: CN(c1ccccc1)c1ccc(C(O)C=NO)cc1C#N; -59.5; -59.5; >99
- CC(O)C(=N)C(=O)OCBr: CC(=O)C(N)C(=O)OCBr; -31.1; -34.4; >99
- C=C(O)C(N)C(=O)OCBr: CC(=O)C(N)C(=O)OCBr; -48.5; -52.1; >99
- CC(O)=C(N)C(=O)OCBr: CC(=O)C(N)C(=O)OCBr; 0.7; -0.8; 58
- C=C(O)C(N)=C(O)OCBr: CC(=O)C(N)C(=O)OCBr; -116.4; -122.2; >99
- CN(C)C1=COCC1=O: CN(C)c1cocc1O; 22.3; 22.1; <1